## Tautomers (calculated, isolated molecules, 298.15 K, ±0.02 eV)

tautomer A: tautomer B, ΔH (A to B) (eV), ΔG (A to B) (eV), B at equilibrium (%)
C=C(O)N=c1cccc(CO)[nH]1: CC(=O)Nc1cccc(CO)n1, -1.547, -1.586, >99
CC(=O)N=c1cccc(CO)[nH]1: CC(=O)Nc1cccc(CO)n1, -0.453, -0.472, >99
C=C(O)Nc1cccc(CO)n1: CC(=O)Nc1cccc(CO)n1, -1.001, -1.033, >99
CC(O)=Nc1cccc(CO)n1: CC(=O)Nc1cccc(CO)n1, -0.351, -0.383, >99
C=C(O)NC1=CC=CC(=Cc2ccccc2)N1: CC(=O)Nc1cccc(Cc2ccccc2)n1, -1.992, -2.021, >99
CC(=O)NC1=CC=CC(=Cc2ccccc2)N1: CC(=O)Nc1cccc(Cc2ccccc2)n1, -0.873, -0.874, >99
C=C(O)N=C1C=CCC(=Cc2ccccc2)N1: CC(=O)Nc1cccc(Cc2ccccc2)n1, -1.902, -1.940, >99
C=C(O)N=c1cccc(Cc2ccccc2)[nH]1: CC(=O)Nc1cccc(Cc2ccccc2)n1, -1.457, -1.499, >99
C=C(O)N=c1cccc(Cl)[nH]1: CC(=O)Nc1cccc(Cl)n1, -1.606, -1.641, >99
C=C(O)Nc1cccc(Cl)n1: CC(=O)Nc1cccc(Cl)n1, -0.959, -0.994, >99
CC(=O)N=c1cccc(Cl)[nH]1: CC(=O)Nc1cccc(Cl)n1, -0.498, -0.519, >99
CC(O)=Nc1cccc(Cl)n1: CC(=O)Nc1cccc(Cl)n1, -0.284, -0.320, >99
C=C(O)Nc1cccc(F)n1: CC(=O)Nc1cccc(F)n1, -0.967, -1.003, >99
C=C(O)N=c1cccc(F)[nH]1: CC(=O)Nc1cccc(F)n1, -1.716, -1.752, >99
CC(O)=Nc1cccc(F)n1: CC(=O)Nc1cccc(F)n1, -0.301, -0.338, >99
CC(=O)N=c1cccc(F)[nH]1: CC(=O)Nc1cccc(F)n1, -0.596, -0.618, >99
CC(O)=Nc1cccc(N)n1: CC(=O)Nc1cccc(N)n1, -0.289, -0.326, >99
CC(=O)N=c1cccc(N)[nH]1: CC(=O)Nc1cccc(N)n1, -0.463, -0.484, >99
CC(O)=Nc1cccc(=N)[nH]1: CC(=O)Nc1cccc(N)n1, -1.174, -1.202, >99
C=C(O)N=c1cccc(N)[nH]1: CC(=O)Nc1cccc(N)n1, -1.673, -1.698, >99
C=C(O)Nc1cccc(=NC(C)=O)[nH]1: CC(=O)Nc1cccc(NC(C)=O)n1, -1.557, -1.581, >99
C=C(O)N=c1cccc(NC(C)=O)[nH]1: CC(=O)Nc1cccc(NC(C)=O)n1, -1.624, -1.639, >99
CC(O)=Nc1cccc(N=C(C)O)n1: CC(=O)Nc1cccc(NC(C)=O)n1, -0.767, -0.832, >99
C=C(O)Nc1cccc(N=C(C)O)n1: CC(=O)Nc1cccc(NC(C)=O)n1, -1.371, -1.415, >99
CC(O)=Nc1cccc([N+](=O)[O-])n1: CC(=O)Nc1cccc([N+](=O)[O-])n1, -0.264, -0.300, >99
C=C(O)Nc1cccc([N+](=O)[O-])n1: CC(=O)Nc1cccc([N+](=O)[O-])n1, -0.960, -0.996, >99
CC(=O)N=c1cccc([N+](=O)[O-])[nH]1: CC(=O)Nc1cccc([N+](=O)[O-])n1, -0.504, -0.528, >99
C=C(O)N=c1cccc([N+](=O)[O-])[nH]1: CC(=O)Nc1cccc([N+](=O)[O-])n1, -1.515, -1.557, >99
C=C(O)Oc1cccc(-c2ccccc2)n1: CC(=O)Oc1cccc(-c2ccccc2)n1, -0.885, -0.930, >99
C=C(O)Oc1cccc(C(=O)O)n1: CC(=O)Oc1cccc(C(=O)O)n1, -0.998, -1.031, >99
C=C(O)Oc1cccc(C(C)(C)C)n1: CC(=O)Oc1cccc(C(C)(C)C)n1, -0.925, -0.967, >99
C=C(O)Oc1cccc(C(C)=O)n1: CC(=O)Oc1cccc(C(C)=O)n1, -0.923, -0.976, >99
C=C(O)c1cccc(OC(C)=O)n1: CC(=O)Oc1cccc(C(C)=O)n1, -0.373, -0.406, >99
C=C(O)Oc1cccc(C(=C)O)n1: CC(=O)Oc1cccc(C(C)=O)n1, -1.359, -1.432, >99
C=C(O)Oc1cccc(C(C)C)n1: CC(=O)Oc1cccc(C(C)C)n1, -0.889, -0.936, >99
CC(=O)OC1=CC=CC(=C(C)C)N1: CC(=O)Oc1cccc(C(C)C)n1, -1.117, -1.074, >99
C=C(O)OC1=CC=CC(=C(C)C)N1: CC(=O)Oc1cccc(C(C)C)n1, -2.163, -2.129, >99